Computed forces (±0.2 kcal/mol/Å), one bond to hydrogen stretched or pressed. Atoms in the order of the SMILES, hydrogens last

molecule,bond,relaxed length (Å),length (Å),"force on H, away from its neighbour (kcal/mol/Å)",energy above the relaxed shape (kcal/mol)
C#CC[C@@H]1COC(=O)[C@@H]1C(N)=O,C1–H13,1.061,1.167,-72.5,4.2
C=C/C=C(/C=O)CCO,C3–H13,1.088,1.305,-92.7,12.4
CC(C)CCl,C3–H11,1.089,1.415,-103.5,22.8
CCCOC(=O)OCCC,C1–H13,1.088,1.305,-91.5,12.2